Conformers (calculated, gas phase, atoms numbered as in the SMILES, hydrogens last, machine-learned potential, ±0.4 kJ/mol)

C[C@H]1C[C@@H](C(=O)Nc2ccccc2)CCCC[C@@H]1N:

conformer	shape	ΔE (kJ/mol)
1	C3-C4-C5-O6 33°; C4-C5-N7-C8 -173°; C5-N7-C8-C9 -6°; C17-C18-N19-H42 58°	0.00
2	C3-C4-C5-O6 47°; C4-C5-N7-C8 -175°; C5-N7-C8-C9 -1°; C17-C18-N19-H42 49°	1.53
3	C3-C4-C5-O6 42°; C4-C5-N7-C8 -175°; C5-N7-C8-C9 0°; C17-C18-N19-H42 177°	1.61
4	C3-C4-C5-O6 -132°; C4-C5-N7-C8 177°; C5-N7-C8-C9 -174°; C17-C18-N19-H42 179°	1.75
5	C3-C4-C5-O6 -135°; C4-C5-N7-C8 177°; C5-N7-C8-C9 -175°; C17-C18-N19-H42 -60°	3.04

C[C@H]1C[C@H](C(=O)Nc2ccns2)N[C@@H](NCc2ccccc2)N1:

conformer	shape	ΔE (kJ/mol)
1	C3-C4-C5-O6 28°; C4-C5-N7-C8 -180°; C5-N7-C8-C9 -178°; N13-C14-N15-C16 -60°; C14-N15-C16-C17 -178°; C1 on C2 equatorial; C5 on C4 axial; N15 on C14 equatorial	0.00
2	C3-C4-C5-O6 28°; C4-C5-N7-C8 -179°; C5-N7-C8-C9 -178°; N13-C14-N15-C16 -62°; C14-N15-C16-C17 -177°; C1 on C2 equatorial; C5 on C4 axial; N15 on C14 equatorial	0.02
3	C3-C4-C5-O6 71°; C4-C5-N7-C8 177°; C5-N7-C8-C9 -180°; N13-C14-N15-C16 -67°; C14-N15-C16-C17 -53°; hydrogen bond N7-H···N13 2.11 Å	18.22
4	C3-C4-C5-O6 44°; C4-C5-N7-C8 -178°; C5-N7-C8-C9 -179°; N13-C14-N15-C16 -177°; C14-N15-C16-C17 -177°; C1 on C2 equatorial; C5 on C4 axial; N15 on C14 equatorial	20.23
5	C3-C4-C5-O6 -131°; C4-C5-N7-C8 178°; C5-N7-C8-C9 -179°; N13-C14-N15-C16 -174°; C14-N15-C16-C17 177°; C1 on C2 equatorial; C5 on C4 axial; N15 on C14 equatorial	21.19

C[C@H]1C[C@@H](C(=O)Nc2ccns2)N[C@H](NCc2ccccc2)N1:

conformer	shape	ΔE (kJ/mol)
1	C3-C4-C5-O6 -28°; C4-C5-N7-C8 177°; C5-N7-C8-C9 -179°; N13-C14-N15-C16 173°; C14-N15-C16-C17 -173°; C1 on C2 equatorial; C5 on C4 equatorial; N15 on C14 axial	0.00
2	C3-C4-C5-O6 -83°; C4-C5-N7-C8 -175°; C5-N7-C8-C9 179°; N13-C14-N15-C16 166°; C14-N15-C16-C17 84°; C1 on C2 equatorial; C5 on C4 equatorial; N15 on C14 axial	5.08
3	C3-C4-C5-O6 -29°; C4-C5-N7-C8 177°; C5-N7-C8-C9 -2°; N13-C14-N15-C16 174°; C14-N15-C16-C17 -58°; C1 on C2 equatorial; C5 on C4 equatorial; N15 on C14 axial	5.62
4	C3-C4-C5-O6 -28°; C4-C5-N7-C8 178°; C5-N7-C8-C9 -1°; N13-C14-N15-C16 172°; C14-N15-C16-C17 -175°; C1 on C2 equatorial; C5 on C4 equatorial; N15 on C14 axial	9.11
5	C3-C4-C5-O6 -83°; C4-C5-N7-C8 -176°; C5-N7-C8-C9 179°; N13-C14-N15-C16 178°; C14-N15-C16-C17 -54°; C1 on C2 equatorial; C5 on C4 equatorial; N15 on C14 axial	10.49

C[C@H]1C[C@H](C(=O)O)[C@](B(O)O)(C(=O)N(B(O)O)c2ncns2)CO1:

conformer	shape	ΔE (kJ/mol)
1	C3-C4-C5-O6 -108°; C4-C5-O7-H32 -180°; C4-C8-B9-O10 -78°; C8-B9-O10-H33 -5°; C8-B9-O11-H34 1°; C1 on C2 equatorial; C5 on C4 axial; B9 on C8 axial; C12 on C8 equatorial; hydrogen bond O11-H···O24 1.94 Å; hydrogen bond O17-H···N19 1.82 Å	0.00
2	C3-C4-C5-O6 -21°; C4-C5-O7-H32 -3°; C4-C8-B9-O10 -9°; C8-B9-O10-H33 -176°; C8-B9-O11-H34 179°; C1 on C2 equatorial; C5 on C4 axial; B9 on C8 axial; C12 on C8 equatorial; hydrogen bond O7-H···O13 2.07 Å; hydrogen bond O16-H···O13 1.90 Å; hydrogen bond O17-H···N19 1.97 Å	69.45
3	C3-C4-C5-O6 -1°; C4-C5-O7-H32 179°; C4-C8-B9-O10 -94°; C8-B9-O10-H33 178°; C8-B9-O11-H34 4°; C1 on C2 axial; C5 on C4 equatorial; B9 on C8 equatorial; C12 on C8 axial	89.45
4	C3-C4-C5-O6 166°; C4-C5-O7-H32 -171°; C4-C8-B9-O10 165°; C8-B9-O10-H33 8°; C8-B9-O11-H34 -23°; hydrogen bond O11-H···O6 1.93 Å	94.28

C[C@H]1C[C@H](C(=O)O)[C@@](B(O)O)(C(=O)N(B(O)O)c2ncns2)CO1:

conformer	shape	ΔE (kJ/mol)
1	C3-C4-C5-O6 -110°; C4-C5-O7-H32 -179°; C4-C8-B9-O10 86°; C8-B9-O10-H33 -3°; C8-B9-O11-H34 17°; C1 on C2 equatorial; C5 on C4 axial; B9 on C8 equatorial; C12 on C8 axial; hydrogen bond O10-H···O13 2.24 Å; hydrogen bond O11-H···O6 2.18 Å; hydrogen bond O16-H···N19 1.91 Å; hydrogen bond O17-H···O13 1.86 Å	0.00
2	C3-C4-C5-O6 -7°; C4-C5-O7-H32 179°; C4-C8-B9-O10 75°; C8-B9-O10-H33 -178°; C8-B9-O11-H34 -179°; C1 on C2 equatorial; C5 on C4 axial; B9 on C8 equatorial; C12 on C8 axial; hydrogen bond O17-H···N19 1.87 Å	11.25
3	C3-C4-C5-O6 -94°; C4-C5-O7-H32 6°; C4-C8-B9-O10 -64°; C8-B9-O10-H33 -179°; C8-B9-O11-H34 -17°; hydrogen bond O11-H···O13 1.82 Å; hydrogen bond O17-H···O13 1.77 Å	21.37
4	C3-C4-C5-O6 -103°; C4-C5-O7-H32 -177°; C4-C8-B9-O10 -58°; C8-B9-O10-H33 -179°; C8-B9-O11-H34 -18°; C1 on C2 axial; C5 on C4 equatorial; B9 on C8 axial; C12 on C8 equatorial; hydrogen bond O11-H···O17 2.04 Å	21.55

C[C@H]1C[C@@H](C(=O)O)[C@](B(O)O)(C(=O)N(B(O)O)c2ncns2)CO1:

conformer	shape	ΔE (kJ/mol)
1	C3-C4-C5-O6 145°; C4-C5-O7-H32 7°; C4-C8-B9-O10 -163°; C8-B9-O10-H33 12°; C8-B9-O11-H34 -180°; C1 on C2 equatorial; C5 on C4 equatorial; B9 on C8 axial; C12 on C8 equatorial; hydrogen bond O10-H···O13 1.86 Å; hydrogen bond O16-H···N19 1.79 Å	0.00
2	C3-C4-C5-O6 92°; C4-C5-O7-H32 174°; C4-C8-B9-O10 62°; C8-B9-O10-H33 -11°; C8-B9-O11-H34 179°; hydrogen bond O10-H···O6 1.79 Å; hydrogen bond O16-H···O11 1.84 Å; hydrogen bond O17-H···N19 1.87 Å	13.20
3	C3-C4-C5-O6 77°; C4-C5-O7-H32 176°; C4-C8-B9-O10 79°; C8-B9-O10-H33 -172°; C8-B9-O11-H34 171°; hydrogen bond O17-H···O13 1.74 Å	35.18
4	C3-C4-C5-O6 -131°; C4-C5-O7-H32 8°; C4-C8-B9-O10 -73°; C8-B9-O10-H33 -4°; C8-B9-O11-H34 -167°; hydrogen bond O7-H···O24 1.74 Å	35.24
5	C3-C4-C5-O6 130°; C4-C5-O7-H32 -176°; C4-C8-B9-O10 111°; C8-B9-O10-H33 -25°; C8-B9-O11-H34 -4°; hydrogen bond O11-H···O13 2.22 Å	51.53